**Conformers, computed (isolated molecules, atoms numbered as in the SMILES, hydrogens last, ±0.4 kJ/mol)**

**ClC[C@H]1N[C@@H]1Oc1ccccc1**

conformer,shape,relative energy (kJ/mol)
1,Cl1-C2-C3-N4 -158°; N4-C5-O6-C7 -162°; C5-O6-C7-C8 -169°,0.00
2,Cl1-C2-C3-N4 -157°; N4-C5-O6-C7 83°; C5-O6-C7-C8 170°,0.05
3,Cl1-C2-C3-N4 83°; N4-C5-O6-C7 85°; C5-O6-C7-C8 169°,1.11
4,Cl1-C2-C3-N4 84°; N4-C5-O6-C7 -158°; C5-O6-C7-C8 -175°,4.76
5,Cl1-C2-C3-N4 -49°; N4-C5-O6-C7 85°; C5-O6-C7-C8 169°,6.50

**ClC[C@H]1N[C@@H]1c1ccncc1**

conformer,shape,relative energy (kJ/mol)
1,Cl1-C2-C3-N4 -39°; N4-C5-C6-C7 -13°,0.00
2,Cl1-C2-C3-N4 74°; N4-C5-C6-C7 167°,3.76
3,Cl1-C2-C3-N4 -155°; N4-C5-C6-C7 54°,7.74
4,Cl1-C2-C3-N4 85°; N4-C5-C6-C7 -119°,11.66